Calculated acidities of O=C(CF)NCC1CC1 (gas phase, 298.15 K, ±2 kJ/mol)

ion formed: atom; deprotonation enthalpy (kJ/mol)
O=C(CF)[N-]CC1CC1: N; 1488
O=C([CH-]F)NCC1CC1: C; 1573